**Calculated conformers (gas phase, atoms numbered as in the SMILES, hydrogens last, ±0.4 kJ/mol)**

**O[C@H](c1coc2c1CCCN2)n1ncnn1**

conformer: shape | ΔE (kJ/mol)
1: H17-O1-C2-C3 50°; O1-C2-C3-C4 -115°; O1-C2-N12-N13 60° | 0.00
2: H17-O1-C2-C3 48°; O1-C2-C3-C4 -110°; O1-C2-N12-N13 -119° | 1.66
3: H17-O1-C2-C3 -171°; O1-C2-C3-C4 5°; O1-C2-N12-N13 -77° | 3.73
4: H17-O1-C2-C3 52°; O1-C2-C3-C4 126°; O1-C2-N12-N13 60° | 3.75
5: H17-O1-C2-C3 59°; O1-C2-C3-C4 126°; O1-C2-N12-N13 -137° | 4.80

**O=C(Nc1cnn[nH]1)n1cccc1Cl**

1: O1-C2-N3-C4 0°; C2-N3-C4-C5 179°; O1-C2-N9-C10 0°; hydrogen bond N8-H···O1 2.10 Å | 0.00
2: O1-C2-N3-C4 3°; C2-N3-C4-C5 178°; O1-C2-N9-C10 -146°; hydrogen bond N8-H···O1 2.11 Å | 13.73

**C=CC[C@H]1N[C@@H]1c1ccc(C)cc1**

1: C1-C2-C3-C4 8°; C2-C3-C4-N5 -157°; N5-C6-C7-C8 167° | 0.00
2: C1-C2-C3-C4 120°; C2-C3-C4-N5 79°; N5-C6-C7-C8 57° | 5.90
3: C1-C2-C3-C4 -120°; C2-C3-C4-N5 -155°; N5-C6-C7-C8 -104° | 5.96
4: C1-C2-C3-C4 -116°; C2-C3-C4-N5 -155°; N5-C6-C7-C8 -122° | 6.13
5: C1-C2-C3-C4 114°; C2-C3-C4-N5 -159°; N5-C6-C7-C8 -124° | 7.45

**C=C[C@H](SC#N)c1ccco1**

1: C1-C2-C3-S4 -108°; C2-C3-S4-C5 64°; C2-C3-C7-C8 6° | 0.00
2: C1-C2-C3-S4 -105°; C2-C3-S4-C5 64°; C2-C3-C7-C8 -130° | 0.13
3: C1-C2-C3-S4 -111°; C2-C3-S4-C5 -62°; C2-C3-C7-C8 21° | 1.18
4: C1-C2-C3-S4 3°; C2-C3-S4-C5 -70°; C2-C3-C7-C8 31° | 2.85
5: C1-C2-C3-S4 125°; C2-C3-S4-C5 166°; C2-C3-C7-C8 -125° | 3.94

**CN[C@]1(C(=O)OC)[C@H](C#N)CC[C@H]1S(N)(=O)=O**

1: C1-N2-C3-C4 -51°; N2-C3-C4-O5 89°; C3-C4-O6-C7 176°; C12-C13-S14-N15 -146°; C13-S14-N15-H31 152°; hydrogen bond N15-H···O5 2.11 Å | 0.00
2: C1-N2-C3-C4 60°; N2-C3-C4-O5 35°; C3-C4-O6-C7 -174°; C12-C13-S14-N15 -177°; C13-S14-N15-H31 -94°; hydrogen bond N15-H···O5 2.14 Å | 0.92
3: C1-N2-C3-C4 57°; N2-C3-C4-O5 -143°; C3-C4-O6-C7 173°; C12-C13-S14-N15 175°; C13-S14-N15-H31 123° | 3.71
4: C1-N2-C3-C4 59°; N2-C3-C4-O5 31°; C3-C4-O6-C7 -177°; C12-C13-S14-N15 58°; C13-S14-N15-H31 -130°; hydrogen bond N2-H···O16 2.21 Å | 5.74
5: C1-N2-C3-C4 63°; N2-C3-C4-O5 18°; C3-C4-O6-C7 -172°; C12-C13-S14-N15 -65°; C13-S14-N15-H31 -111° | 8.84

**CN[C@@]1(C(=O)OC)[C@@H](C#N)CC[C@H]1S(N)(=O)=O**

1: C1-N2-C3-C4 -50°; N2-C3-C4-O5 -32°; C3-C4-O6-C7 177°; C12-C13-S14-N15 -169°; C13-S14-N15-H31 -93°; hydrogen bond N2-H···O17 2.03 Å | 0.00
2: C1-N2-C3-C4 -164°; N2-C3-C4-O5 17°; C3-C4-O6-C7 -178°; C12-C13-S14-N15 163°; C13-S14-N15-H31 146° | 0.58
3: C1-N2-C3-C4 45°; N2-C3-C4-O5 -121°; C3-C4-O6-C7 -178°; C12-C13-S14-N15 78°; C13-S14-N15-H31 -148° | 0.75
4: C1-N2-C3-C4 -167°; N2-C3-C4-O5 -170°; C3-C4-O6-C7 178°; C12-C13-S14-N15 164°; C13-S14-N15-H31 -89° | 2.69
5: C1-N2-C3-C4 47°; N2-C3-C4-O5 72°; C3-C4-O6-C7 175°; C12-C13-S14-N15 78°; C13-S14-N15-H31 84° | 4.06